# Vibrations of CC(=O)NCC(=N)OC[S@](C)=O, C6H12N2O3S (calculated, isolated molecules, harmonic)

Vibrational wavenumbers, cm⁻¹: 28, 32, 58, 65, 82, 96, 109, 188, 204, 252, 258, 296, 332, 369, 388, 436, 457, 570, 608, 623, 656, 679, 705, 747, 831, 866, 893, 941, 954, 992, 997, 1030, 1067, 1085, 1091, 1124, 1140, 1260, 1274, 1284, 1314, 1338, 1366, 1399, 1408, 1451, 1459, 1472, 1477, 1483, 1496, 1548, 1728, 1754, 3042, 3049, 3068, 3093, 3124, 3146, 3152, 3161, 3164, 3172, 3524, 3581
Zero-point energy: 503 kJ/mol
Entropy at 298.15 K (vibrations below 60 cm^-1 counted as 60): 500.1 J/(mol K)
Rotational constants (GHz): 1.181, 0.626, 0.493